Conformers (computed, gas phase, atoms numbered as in the SMILES, hydrogens last, machine-learned potential, ±0.004 eV):

**COc1ncnc(F)c1[C@H](C)[C@]12CCCCC[C@@H]1COCC2**

conformer: shape | energy above the lowest (eV)
- 1: C1-O2-C3-N4 1°; C7-C9-C10-C11 42°; C9-C10-C12-C13 55°; C10 on C12 axial; C13 on C12 equatorial; C17 on C18 equatorial | 0.000
- 2: C1-O2-C3-N4 -1°; C7-C9-C10-C11 -133°; C9-C10-C12-C13 56°; C10 on C12 axial; C13 on C12 equatorial; C17 on C18 equatorial | 0.049
- 3: C1-O2-C3-N4 1°; C7-C9-C10-C11 54°; C9-C10-C12-C13 -62°; C10 on C12 axial; C13 on C12 equatorial; C17 on C18 equatorial | 0.134
- 4: C1-O2-C3-N4 -1°; C7-C9-C10-C11 -122°; C9-C10-C12-C13 -62°; C10 on C12 axial; C13 on C12 equatorial; C17 on C18 equatorial | 0.140

**COc1ncnc(F)c1[C@H](C)[C@@]12CCCCC[C@H]1COCC2**

- 1: C1-O2-C3-N4 0°; C7-C9-C10-C11 -107°; C9-C10-C12-C13 98°; C10 on C12 axial; C13 on C12 equatorial; C17 on C18 equatorial | 0.000
- 2: C1-O2-C3-N4 -2°; C7-C9-C10-C11 -132°; C9-C10-C12-C13 52°; C10 on C12 axial; C13 on C12 equatorial; C17 on C18 equatorial | 0.024
- 3: C1-O2-C3-N4 0°; C7-C9-C10-C11 51°; C9-C10-C12-C13 49°; C10 on C12 axial; C13 on C12 equatorial; C17 on C18 equatorial | 0.071
- 4: C1-O2-C3-N4 -4°; C7-C9-C10-C11 -125°; C9-C10-C12-C13 49°; C10 on C12 axial; C13 on C12 equatorial; C17 on C18 equatorial | 0.082
- 5: C1-O2-C3-N4 -2°; C7-C9-C10-C11 -124°; C9-C10-C12-C13 177°; C10 on C12 axial; C13 on C12 equatorial; C17 on C18 equatorial | 0.107

**COc1ncnc(N(C)C)c1Cl**

- 1: C1-O2-C3-N4 0°; N6-C7-N8-C9 130° | 0.000
- 2: C1-O2-C3-N4 1°; N6-C7-N8-C9 -9° | 0.001

**COc1ncnc(NC(=O)[C@]23CSCN[C@H]2CC[C@H]3C(N)=O)n1**

- 1: C1-O2-C3-N4 0°; N6-C7-N8-C9 -178°; C7-N8-C9-O10 2°; N8-C9-C11-C12 45°; C18-C19-C20-N21 -159°; C9 on C11 axial; C19 on C11 equatorial; C17 on C16 axial; hydrogen bond N21-H···O10 2.12 Å | 0.000
- 2: C1-O2-C3-N4 -180°; N6-C7-N8-C9 171°; C7-N8-C9-O10 -8°; N8-C9-C11-C12 -54°; C18-C19-C20-N21 -43°; C9 on C11 axial; C19 on C11 equatorial; C17 on C16 axial; hydrogen bond N8-H···O22 1.86 Å | 0.005
- 3: C1-O2-C3-N4 0°; N6-C7-N8-C9 -13°; C7-N8-C9-O10 -10°; N8-C9-C11-C12 -53°; C18-C19-C20-N21 -43°; C9 on C11 axial; C19 on C11 equatorial; C17 on C16 axial; hydrogen bond N8-H···O22 1.87 Å | 0.065
- 4: C1-O2-C3-N4 -179°; N6-C7-N8-C9 169°; C7-N8-C9-O10 -4°; N8-C9-C11-C12 -54°; C18-C19-C20-N21 -155°; C9 on C11 axial; C19 on C11 equatorial; C17 on C16 axial | 0.094